Calculated bond dissociation enthalpy by substituent (gas phase, 298.15 K, ±0.5 kcal/mol):

substituent,molecule,product,bond dissociation enthalpy (kcal/mol)
phenyl,OCCCCCCc1ccccc1,OCCCCC[CH]c1ccccc1 + [H],88.3
acetyl,CC(=O)CCCCCCO,CC(=O)[CH]CCCCCO + [H],91.9
cyano,N#CCCCCCCO,N#C[CH]CCCCCO + [H],92.4
amino,NCCCCCCO,N[CH]CCCCCO + [H],92.9
acetamido,CC(=O)NCCCCCCO,CC(=O)N[CH]CCCCCO + [H],92.9
hydroxy,OCCCCCCO,O[CH]CCCCCO + [H],93.2
dimethylamino,CN(C)CCCCCCO,CN(C)[CH]CCCCCO + [H],94.3
mercapto,OCCCCCCS,OCCCCC[CH]S + [H],94.4
carboxy,O=C(O)CCCCCCO,O=C(O)[CH]CCCCCO + [H],95.0
methoxy,COCCCCCCO,CO[CH]CCCCCO + [H],95.0
nitro,O=[N+]([O-])CCCCCCO,O=[N+]([O-])[CH]CCCCCO + [H],96.5
chloro,OCCCCCCCl,OCCCCC[CH]Cl + [H],97.3
cyclopropyl,OCCCCCCC1CC1,OCCCCC[CH]C1CC1 + [H],97.9
methylsulfonyl,CS(=O)(=O)CCCCCCO,CS(=O)(=O)[CH]CCCCCO + [H],98.1
benzyl,OCCCCCCCc1ccccc1,OCCCCC[CH]Cc1ccccc1 + [H],98.3
isopropyl,CC(C)CCCCCCO,CC(C)[CH]CCCCCO + [H],98.5
bromo,OCCCCCCBr,OCCCCC[CH]Br + [H],98.6
tert-butyl,CC(C)(C)CCCCCCO,CC(C)(C)[CH]CCCCCO + [H],99.4
hydroxymethyl,OCCCCCCCO,OC[CH]CCCCCO + [H],99.5
trifluoromethyl,OCCCCCCC(F)(F)F,OCCCCC[CH]C(F)(F)F + [H],102.0